Calculated forces (eV/Å, ±0.009) and positions (Å), distorted molecules. Atoms in the order of the SMILES, hydrogens last

O=P(O)(O)OC/C=C/CS

Energy above the relaxed shape: 9.311 eV

19
forces, positions
O 5.882 -0.126 3.300 -0.816 -2.063 -0.196
P -27.986 10.616 -5.446 0.545 -1.917 0.792
O -0.823 -13.884 4.612 0.909 -3.046 1.400
O 12.866 8.396 -9.595 1.574 -1.285 0.210
O 3.162 -3.566 0.305 -0.176 -0.732 1.922
C 3.690 -0.368 1.648 -1.029 0.415 1.703
C -11.508 -5.530 -7.439 -0.245 1.309 0.800
C 5.530 4.721 2.243 -0.816 1.090 -0.570
C 2.474 4.284 2.899 -0.123 1.732 -1.845
S -0.300 -1.905 -0.738 0.970 0.595 -2.592
H 6.509 -0.672 5.146 1.592 -3.005 1.914
H 0.420 -0.522 2.345 1.416 -0.858 -0.751
H -0.839 0.151 -1.222 -1.091 0.742 2.773
H -2.166 -0.187 -0.379 -1.845 0.028 1.196
H 7.208 3.948 1.743 0.562 1.707 1.028
H -1.982 -1.545 0.495 -1.595 0.516 -0.914
H -2.813 -2.664 -0.931 0.839 2.672 -1.415
H -0.142 -1.424 1.073 -0.617 2.430 -2.593
H 0.821 0.276 -0.063 -0.032 -0.318 -2.840

CCC(=O)CC(=O)C1CCC1

Energy above the relaxed shape: 10.324 eV

25
forces, positions
C -8.445 -4.942 -2.512 3.556 -1.922 -1.003
C -2.478 -0.885 -2.324 2.132 -2.021 -0.135
C 2.027 3.089 -3.350 1.566 -0.815 0.591
O -1.056 -1.807 0.790 2.209 0.261 0.543
C 2.442 -0.521 6.150 0.101 -0.853 0.909
C 2.411 -6.114 0.932 -0.878 -0.368 -0.098
O -2.271 1.188 -2.366 -1.282 -1.369 -0.663
C 6.352 1.465 1.026 -1.097 1.009 -0.090
C 0.784 2.859 0.845 -1.908 1.483 1.105
C -11.755 20.519 17.446 -2.559 2.274 -0.093
C 8.894 -13.208 -23.515 -2.040 1.630 -0.921
H 0.520 0.864 0.375 3.724 -2.955 -1.354
H 0.510 1.545 -2.228 3.092 -1.333 -1.710
H 5.519 3.607 4.926 4.057 -1.483 -0.350
H 0.334 -1.798 1.835 2.186 -2.820 0.514
H 3.237 1.383 0.978 1.049 -2.456 -0.741
H 0.294 -1.536 -1.222 0.004 -0.117 1.823
H -1.642 2.767 -1.279 0.136 -2.006 1.344
H -3.388 -1.302 0.609 0.102 1.520 -0.168
H 0.412 -0.825 1.710 -2.762 0.829 1.201
H -2.383 -1.667 -1.727 -1.251 2.036 1.964
H 0.547 -2.915 0.753 -2.280 3.531 -0.198
H 1.291 -2.324 -0.709 -3.644 2.738 0.062
H -0.106 1.173 0.325 -2.577 0.721 -1.382
H -2.052 -0.613 2.529 -1.445 2.051 -1.967

C=C/C=C\CC#N

Energy above the relaxed shape: 8.244 eV

14
forces, positions
C 2.804 2.946 6.336 1.553 -1.365 -1.903
C -2.527 -6.670 -7.594 0.748 -0.455 -1.033
C 3.516 2.466 4.224 0.930 0.028 0.210
C -2.710 -5.238 -5.349 0.149 0.879 0.996
C 19.733 10.970 -23.630 -1.459 0.823 0.818
C -13.133 -4.932 17.413 -2.088 0.586 1.714
N -3.558 -1.466 3.898 -2.951 0.261 2.359
H -3.806 0.046 -2.277 2.809 -1.474 -1.341
H -0.047 0.526 -0.104 1.198 -2.083 -2.629
H 1.845 1.432 1.273 -0.339 -0.676 -1.486
H -2.208 0.869 -0.922 2.032 -0.185 0.626
H 1.714 2.010 4.487 0.553 1.256 1.796
H -0.378 0.210 1.917 -1.601 0.487 -0.270
H -1.245 -3.167 0.329 -1.320 2.229 0.627